## Computed geometry and vibrations (isolated molecules, Å, at the energy minimum)

### CS(=O)(=O)c1cncc(S(N)(=O)=O)c1, C6H8N2O4S2

Harmonic vibrations (cm^-1): 20, 30, 94, 101, 130, 189, 205, 226, 245, 269, 285, 315, 338, 382, 424, 433, 453, 478, 516, 539, 545, 591, 610, 670, 712, 774, 838, 910, 938, 972, 976, 978, 1004, 1040, 1085, 1123, 1134, 1181, 1191, 1229, 1250, 1330, 1355, 1387, 1421, 1446, 1458, 1461, 1462, 1589, 1607, 1622, 3059, 3166, 3176, 3196, 3202, 3209, 3545, 3664
Zero-point energy: 405.4 kJ/mol
Entropy at 298.15 K (vibrations below 60 cm^-1 counted as 60): 487.0 J/(mol K)
Rotational constants (GHz): 1.194, 0.316, 0.280

22
CS(=O)(=O)c1cncc(S(N)(=O)=O)c1 C6H8N2O4S2
C 1.94 1.44 2.44
S 0.24 0.95 2.47
O 0.02 0.20 3.67
O -0.56 2.10 2.16
C 0.11 -0.17 1.11
C 0.30 -1.53 1.30
N 0.23 -2.42 0.31
C -0.05 -1.96 -0.91
C -0.28 -0.61 -1.18
S -0.64 -0.08 -2.82
N -2.27 0.01 -2.85
O -0.14 1.25 -2.95
O -0.25 -1.14 -3.69
C -0.19 0.32 -0.16
H 2.15 1.93 1.49
H 2.06 2.13 3.26
H 2.56 0.56 2.58
H 0.50 -1.91 2.29
H -0.09 -2.68 -1.72
H -2.60 0.95 -3.01
H -2.69 -0.68 -3.45
H -0.35 1.37 -0.33

### CS(=O)(=O)c1cncc2c1[C@H](S(=O)(=O)[C@]1([N+](=O)[O-])CNCSC1)O2, C11H13N3O7S3

Harmonic vibrations (cm^-1): 17, 33, 51, 56, 72, 84, 95, 110, 125, 145, 151, 159, 203, 214, 233, 252, 256, 275, 283, 289, 307, 322, 331, 353, 358, 398, 411, 454, 469, 494, 508, 521, 534, 550, 573, 593, 608, 646, 677, 683, 693, 727, 767, 782, 788, 815, 842, 864, 865, 888, 901, 932, 953, 961, 970, 971, 984, 1013, 1028, 1096, 1106, 1116, 1146, 1178, 1184, 1191, 1197, 1217, 1226, 1248, 1276, 1286, 1292, 1307, 1325, 1357, 1360, 1378, 1385, 1396, 1400, 1434, 1456, 1458, 1468, 1471, 1479, 1486, 1508, 1620, 1626, 1679, 3057, 3057, 3068, 3072, 3138, 3140, 3151, 3162, 3166, 3180, 3199, 3213, 3549
Zero-point energy: 688.7 kJ/mol
Entropy at 298.15 K (vibrations below 60 cm^-1 counted as 60): 651.0 J/(mol K)
Rotational constants (GHz): 0.431, 0.126, 0.112

37
CS(=O)(=O)c1cncc2c1[C@H](S(=O)(=O)[C@]1([N+](=O)[O-])CNCSC1)O2 C11H13N3O7S3
C -3.78 -0.36 -1.61
S -3.04 0.86 -2.64
O -4.09 1.60 -3.28
O -2.00 0.25 -3.40
C -2.25 1.96 -1.51
C -2.83 3.19 -1.13
N -2.24 4.09 -0.34
C -1.01 3.88 0.15
C -0.39 2.70 -0.19
C -0.99 1.76 -1.00
C 0.27 0.95 -0.82
S -0.05 -0.50 0.20
O -0.74 -1.44 -0.63
O -0.61 -0.05 1.43
C 1.57 -1.23 0.63
N 2.13 -1.80 -0.66
O 2.19 -3.00 -0.78
O 2.49 -0.98 -1.49
C 1.26 -2.36 1.64
N 2.42 -3.06 2.15
C 3.39 -2.19 2.77
S 4.10 -0.93 1.67
C 2.52 -0.19 1.20
O 0.82 2.04 -0.01
H -4.49 0.13 -0.94
H -4.29 -1.04 -2.28
H -3.00 -0.88 -1.06
H -3.81 3.44 -1.51
H -0.57 4.65 0.78
H 0.88 0.69 -1.68
H 0.74 -1.89 2.47
H 0.59 -3.08 1.18
H 2.85 -3.60 1.41
H 2.92 -1.69 3.62
H 4.23 -2.78 3.14
H 2.74 0.59 0.46
H 2.04 0.28 2.06

### CS(=O)(=O)c1cnccc1C(=O)CO, C8H9NO4S

Harmonic vibrations (cm^-1): 70, 82, 88, 108, 128, 150, 198, 202, 230, 249, 316, 325, 356, 396, 412, 470, 525, 542, 567, 568, 598, 652, 708, 758, 777, 805, 857, 964, 970, 984, 992, 1009, 1057, 1077, 1125, 1134, 1182, 1204, 1211, 1254, 1284, 1314, 1359, 1360, 1370, 1432, 1440, 1458, 1467, 1474, 1509, 1589, 1628, 1761, 3042, 3056, 3093, 3165, 3176, 3182, 3197, 3204, 3763
Zero-point energy: 446.3 kJ/mol
Entropy at 298.15 K (vibrations below 60 cm^-1 counted as 60): 475.9 J/(mol K)
Rotational constants (GHz): 0.740, 0.701, 0.476

23
CS(=O)(=O)c1cnccc1C(=O)CO C8H9NO4S
C -0.39 -2.65 0.77
S 0.95 -1.50 0.71
O 2.15 -2.21 0.39
O 0.88 -0.69 1.90
C 0.56 -0.44 -0.64
C 1.23 -0.60 -1.85
N 1.03 0.19 -2.91
C 0.15 1.18 -2.76
C -0.56 1.43 -1.59
C -0.36 0.60 -0.49
C -1.17 0.80 0.76
O -2.18 0.16 0.94
C -0.70 1.87 1.74
O 0.67 2.14 1.64
H -0.38 -3.24 -0.15
H -0.20 -3.28 1.63
H -1.32 -2.10 0.88
H 1.96 -1.39 -1.95
H 0.00 1.81 -3.62
H -1.25 2.25 -1.54
H -1.23 2.79 1.50
H -1.00 1.54 2.74
H 1.14 1.34 1.90

### CS(=O)(=O)c1cnccc1/C=N/O, C7H8N2O3S

Harmonic vibrations (cm^-1): 46, 88, 99, 130, 154, 198, 222, 247, 282, 308, 324, 353, 409, 438, 452, 504, 527, 554, 573, 657, 736, 755, 797, 862, 897, 970, 975, 978, 984, 1012, 1016, 1059, 1125, 1186, 1191, 1245, 1256, 1293, 1320, 1355, 1378, 1434, 1442, 1459, 1462, 1515, 1583, 1628, 1668, 3058, 3163, 3170, 3174, 3183, 3206, 3222, 3832
Zero-point energy: 401.7 kJ/mol
Entropy at 298.15 K (vibrations below 60 cm^-1 counted as 60): 456.2 J/(mol K)
Rotational constants (GHz): 0.859, 0.672, 0.413

21
CS(=O)(=O)c1cnccc1/C=N/O C7H8N2O3S
C -1.19 -2.29 -0.12
S -1.32 -1.09 1.17
O -2.45 -0.26 0.89
O -1.22 -1.77 2.42
C 0.16 -0.12 0.98
C 1.15 -0.28 1.94
N 2.31 0.37 1.92
C 2.51 1.20 0.89
C 1.59 1.43 -0.12
C 0.37 0.75 -0.10
C -0.62 0.98 -1.16
N -0.21 1.44 -2.28
O -1.27 1.61 -3.16
H -1.14 -1.78 -1.08
H -2.09 -2.89 -0.05
H -0.30 -2.90 0.05
H 0.98 -0.95 2.77
H 3.46 1.72 0.88
H 1.80 2.12 -0.92
H -1.67 0.76 -0.99
H -0.85 1.95 -3.95

### CS(=O)(=O)c1cncn1COc1ccc2c(c1)CC2, C13H14N2O3S

Harmonic vibrations (cm^-1): 20, 28, 40, 65, 92, 115, 134, 174, 192, 202, 237, 275, 294, 318, 335, 357, 378, 412, 447, 462, 480, 486, 522, 573, 596, 622, 656, 665, 716, 751, 770, 778, 790, 814, 847, 857, 893, 896, 914, 924, 934, 962, 980, 989, 1042, 1046, 1081, 1100, 1101, 1130, 1136, 1154, 1180, 1195, 1197, 1214, 1234, 1236, 1254, 1282, 1292, 1300, 1344, 1356, 1380, 1388, 1423, 1433, 1457, 1460, 1469, 1471, 1484, 1487, 1505, 1518, 1555, 1644, 1647, 3055, 3067, 3069, 3073, 3118, 3132, 3162, 3174, 3177, 3184, 3194, 3202, 3250, 3272
Zero-point energy: 677.8 kJ/mol
Entropy at 298.15 K (vibrations below 60 cm^-1 counted as 60): 545.9 J/(mol K)
Rotational constants (GHz): 0.855, 0.194, 0.183

33
CS(=O)(=O)c1cncn1COc1ccc2c(c1)CC2 C13H14N2O3S
C 1.21 -3.31 1.35
S -0.33 -3.90 0.71
O -1.30 -3.82 1.77
O -0.08 -5.13 0.03
C -0.77 -2.74 -0.51
C -0.66 -2.86 -1.87
N -1.18 -1.75 -2.49
C -1.59 -0.98 -1.51
N -1.39 -1.52 -0.28
C -1.60 -0.86 0.99
O -0.40 -0.33 1.51
C 0.09 0.75 0.79
C 1.03 0.52 -0.21
C 1.56 1.57 -0.96
C 1.10 2.84 -0.65
C 0.16 3.06 0.35
C -0.38 2.03 1.11
C 0.15 4.56 0.14
C 1.20 4.31 -0.99
H 1.94 -3.31 0.56
H 1.48 -4.01 2.14
H 1.06 -2.31 1.76
H -0.27 -3.69 -2.42
H -2.05 -0.00 -1.62
H -1.96 -1.58 1.71
H -2.33 -0.06 0.81
H 1.34 -0.50 -0.40
H 2.29 1.38 -1.73
H -1.10 2.17 1.91
H -0.80 4.97 -0.20
H 0.52 5.15 0.98
H 2.18 4.76 -0.81
H 0.86 4.58 -1.99

### CS(=O)(=O)c1cnn[nH]1, C3H5N3O2S

Harmonic vibrations (cm^-1): 55, 118, 152, 217, 297, 320, 346, 427, 505, 569, 636, 677, 734, 787, 873, 973, 980, 986, 1048, 1084, 1134, 1178, 1208, 1280, 1358, 1359, 1395, 1451, 1460, 1461, 1553, 3061, 3166, 3180, 3289, 3633
Zero-point energy: 256.9 kJ/mol
Entropy at 298.15 K (vibrations below 60 cm^-1 counted as 60): 377.2 J/(mol K)
Rotational constants (GHz): 3.192, 1.051, 0.960

14
CS(=O)(=O)c1cnn[nH]1 C3H5N3O2S
C 0.29 1.86 -0.76
S 0.44 0.93 0.73
O -0.45 1.50 1.70
O 1.83 0.74 1.01
C -0.17 -0.65 0.30
C -1.42 -1.19 0.15
N -1.28 -2.50 -0.19
N -0.00 -2.78 -0.25
N 0.67 -1.67 0.04
H 0.68 2.85 -0.54
H -0.76 1.92 -1.03
H 0.88 1.38 -1.54
H -2.38 -0.73 0.27
H 1.68 -1.67 0.11